**Geometry and vibrations, calculated (isolated molecules, Å, at the energy minimum)**

CC(C)(C)[C@H]1[C@@H](N)OCS[C@H]1[N+](=O)[O-], C8H16N2O3S:

30
C8H16N2O3S
C 1.931 -1.380 -0.567
C 1.330 -0.083 -0.016
C 2.201 1.083 -0.495
C 1.403 -0.139 1.513
C -0.097 0.082 -0.622
C -1.000 -1.168 -0.543
N -1.234 -1.665 0.772
O -2.194 -0.975 -1.335
C -3.025 0.043 -0.876
S -2.324 1.689 -1.176
C -0.761 1.437 -0.323
N -0.944 1.765 1.142
O -0.411 2.784 1.544
O -1.627 1.018 1.829
H 2.982 -1.439 -0.283
H 1.875 -1.414 -1.657
H 1.428 -2.256 -0.160
H 2.170 1.186 -1.581
H 1.902 2.030 -0.045
H 3.237 0.905 -0.205
H 2.441 -0.323 1.796
H 1.113 0.798 1.983
H 0.792 -0.943 1.911
H 0.070 0.179 -1.700
H -0.499 -1.949 -1.109
H -1.622 -0.970 1.393
H -1.828 -2.481 0.744
H -3.948 0.008 -1.450
H -3.250 -0.056 0.186
H -0.112 2.234 -0.670

Harmonic vibrations (cm^-1): 58, 85, 99, 130, 166, 218, 223, 245, 262, 283, 299, 301, 308, 335, 342, 348, 398, 409, 430, 455, 511, 528, 587, 654, 694, 720, 784, 798, 816, 842, 874, 914, 918, 947, 956, 966, 982, 1005, 1041, 1062, 1074, 1103, 1186, 1214, 1234, 1259, 1275, 1279, 1294, 1312, 1340, 1341, 1388, 1400, 1404, 1406, 1418, 1434, 1451, 1489, 1490, 1498, 1505, 1521, 1524, 1535, 1606, 1667, 3020, 3025, 3028, 3046, 3060, 3100, 3104, 3109, 3110, 3116, 3122, 3137, 3147, 3158, 3529, 3627
Zero-point energy: 664 kJ/mol
Entropy at 298.15 K (vibrations below 60 cm^-1 counted as 60): 486.3 J/(mol K)
Rotational constants (GHz): 0.798, 0.606, 0.482

CC(C)(C)[C@@H]1[C@@H](N)OCS[C@H]1[N+](=O)[O-], C8H16N2O3S:

30
C8H16N2O3S
C -0.182 1.778 -1.742
C 0.576 0.599 -1.126
C 2.049 1.017 -1.031
C 0.458 -0.605 -2.061
C 0.074 0.318 0.325
C 0.700 -0.956 0.931
N 0.880 -0.829 2.346
O 0.029 -2.159 0.509
C -1.289 -2.272 0.942
S -2.390 -1.084 0.122
C -1.461 0.398 0.468
N -1.779 0.973 1.847
O -1.920 0.211 2.792
O -1.840 2.189 1.911
H 0.349 2.122 -2.629
H -1.187 1.500 -2.061
H -0.254 2.617 -1.047
H 2.677 0.246 -0.589
H 2.158 1.925 -0.437
H 2.434 1.218 -2.031
H 1.064 -1.444 -1.722
H -0.571 -0.951 -2.141
H 0.804 -0.315 -3.054
H 0.457 1.148 0.925
H 1.684 -1.091 0.493
H 1.339 -1.645 2.724
H 0.020 -0.669 2.851
H -1.383 -2.148 2.020
H -1.650 -3.256 0.653
H -1.847 1.167 -0.189

Harmonic vibrations (cm^-1): 33, 59, 91, 125, 175, 187, 225, 230, 255, 276, 296, 307, 313, 330, 347, 357, 395, 410, 422, 457, 496, 505, 590, 684, 702, 715, 761, 800, 806, 830, 851, 896, 940, 958, 959, 968, 983, 1010, 1037, 1062, 1080, 1092, 1164, 1206, 1238, 1245, 1266, 1276, 1291, 1307, 1332, 1351, 1379, 1394, 1402, 1407, 1418, 1436, 1446, 1488, 1490, 1496, 1498, 1514, 1520, 1531, 1605, 1680, 3024, 3033, 3038, 3044, 3067, 3101, 3107, 3109, 3111, 3115, 3128, 3132, 3140, 3168, 3523, 3616
Zero-point energy: 663 kJ/mol
Entropy at 298.15 K (vibrations below 60 cm^-1 counted as 60): 492.0 J/(mol K)
Rotational constants (GHz): 0.776, 0.573, 0.504

CC(C)(C)[C@H]1[C@H](/N=C/n2ccnc2)CC[C@]2(C)CCS[C@H]12, C17H27N3S:

48
C17H27N3S
C 0.207 -2.162 -1.389
C 1.261 -1.174 -0.877
C 2.454 -2.011 -0.399
C 1.788 -0.342 -2.052
C 0.669 -0.236 0.240
C -0.758 0.246 -0.107
N -0.751 1.071 -1.306
C -1.656 0.844 -2.155
N -1.767 1.603 -3.319
C -0.961 2.650 -3.722
C -1.466 3.048 -4.923
N -2.561 2.280 -5.280
C -2.708 1.431 -4.302
C -1.369 1.083 1.008
C -1.516 0.235 2.252
C -0.176 -0.282 2.767
C -0.447 -1.353 3.825
C 0.646 0.854 3.381
C 2.013 0.287 3.718
S 2.409 -0.855 2.363
C 0.705 -0.894 1.646
H 0.682 -2.885 -2.053
H -0.582 -1.672 -1.956
H -0.253 -2.721 -0.571
H 3.279 -1.384 -0.066
H 2.808 -2.612 -1.238
H 2.197 -2.699 0.406
H 1.024 0.273 -2.516
H 2.591 0.317 -1.716
H 2.200 -1.009 -2.812
H 1.294 0.661 0.280
H -1.410 -0.628 -0.242
H -2.409 0.057 -2.079
H -0.140 2.982 -3.117
H -1.113 3.842 -5.557
H -3.464 0.667 -4.232
H -2.344 1.444 0.676
H -0.750 1.965 1.184
H -2.165 -0.616 2.023
H -2.008 0.794 3.052
H 0.473 -1.796 4.203
H -0.998 -0.924 4.664
H -1.052 -2.154 3.399
H 0.148 1.256 4.266
H 0.759 1.666 2.662
H 2.002 -0.252 4.664
H 2.783 1.053 3.763
H 0.432 -1.947 1.544

Harmonic vibrations (cm^-1): 33, 38, 50, 60, 82, 105, 125, 171, 186, 194, 210, 222, 244, 258, 273, 281, 294, 314, 316, 325, 341, 364, 375, 395, 409, 426, 444, 478, 501, 512, 531, 552, 567, 628, 631, 663, 715, 750, 755, 764, 776, 825, 827, 885, 886, 889, 893, 911, 931, 944, 949, 955, 960, 966, 971, 978, 1018, 1032, 1039, 1043, 1054, 1059, 1078, 1084, 1096, 1110, 1127, 1128, 1144, 1173, 1188, 1205, 1224, 1236, 1246, 1256, 1258, 1264, 1284, 1304, 1315, 1316, 1324, 1331, 1348, 1357, 1368, 1383, 1386, 1397, 1401, 1404, 1411, 1428, 1432, 1434, 1482, 1487, 1492, 1493, 1496, 1497, 1502, 1506, 1510, 1520, 1521, 1528, 1529, 1555, 1727, 2969, 3014, 3025, 3029, 3029, 3030, 3036, 3040, 3044, 3048, 3063, 3066, 3067, 3087, 3094, 3094, 3096, 3100, 3102, 3113, 3120, 3125, 3131, 3158, 3251, 3265, 3300
Zero-point energy: 1107 kJ/mol
Entropy at 298.15 K (vibrations below 60 cm^-1 counted as 60): 607.7 J/(mol K)
Rotational constants (GHz): 0.575, 0.154, 0.138